Bond strengths, computed (gas phase, 298.15 K, ±0.02 eV)

**C=Cc1cnc(CN)cn1**

bond: radicals formed; bond dissociation enthalpy (eV)
C-C: vinyl radical, [CH]=C + NCc1cn[c]cn1; 4.879
C-H: [CH]=Cc1cnc(CN)cn1 + hydrogen atom, [H]; 4.812
C-H: C=Cc1cnc(CN)[c]n1 + hydrogen atom, [H]; 4.594
C-H: C=Cc1[c]nc(CN)cn1 + hydrogen atom, [H]; 4.583
C-H: C=[C]c1cnc(CN)cn1 + hydrogen atom, [H]; 4.555
N-H: C=Cc1cnc(C[NH])cn1 + hydrogen atom, [H]; 4.317
C-C: C=Cc1cn[c]cn1 + [CH2]N; 4.005
C-H: C=Cc1cnc([CH]N)cn1 + hydrogen atom, [H]; 3.180
C-N: [CH2]c1cnc(C=C)cn1 + amino radical, [NH2]; 3.131

**C=Cc1cnc(CO)cn1**

C-C: vinyl radical, [CH]=C + OCc1cn[c]cn1; 4.946
C-H: [CH]=Cc1cnc(CO)cn1 + hydrogen atom, [H]; 4.846
C-H: C=Cc1[c]nc(CO)cn1 + hydrogen atom, [H]; 4.666
C-H: C=Cc1cnc(CO)[c]n1 + hydrogen atom, [H]; 4.618
O-H: C=Cc1cnc(C[O])cn1 + hydrogen atom, [H]; 4.617
C-H: C=[C]c1cnc(CO)cn1 + hydrogen atom, [H]; 4.598
C-C: C=Cc1cn[c]cn1 + [CH2]O; 4.233
C-O: [CH2]c1cnc(C=C)cn1 + hydroxyl radical, [OH]; 3.544
C-H: C=Cc1cnc([CH]O)cn1 + hydrogen atom, [H]; 3.346

**C=Cc1cnc(Cc2ccccc2)cn1**

C-C: vinyl radical, [CH]=C + [c]1cnc(Cc2ccccc2)cn1; 4.901
C-H: C=Cc1cnc(Cc2cc[c]cc2)cn1 + hydrogen atom, [H]; 4.892
C-H: C=Cc1cnc(Cc2c[c]ccc2)cn1 + hydrogen atom, [H]; 4.875
C-H: C=Cc1cnc(Cc2[c]cccc2)cn1 + hydrogen atom, [H]; 4.875
C-H: [CH]=Cc1cnc(Cc2ccccc2)cn1 + hydrogen atom, [H]; 4.847
C-H: C=Cc1[c]nc(Cc2ccccc2)cn1 + hydrogen atom, [H]; 4.629
C-H: C=Cc1cnc(Cc2ccccc2)[c]n1 + hydrogen atom, [H]; 4.612
C-H: C=[C]c1cnc(Cc2ccccc2)cn1 + hydrogen atom, [H]; 4.582
C-C: [CH2]c1cnc(C=C)cn1 + phenyl radical, [c]1ccccc1; 3.892
C-C: C=Cc1cn[c]cn1 + benzyl radical, [CH2]c1ccccc1; 3.815
C-H: C=Cc1cnc([CH]c2ccccc2)cn1 + hydrogen atom, [H]; 3.469

**C=Cc1cnc(Cl)cn1**

C-C: vinyl radical, [CH]=C + Clc1cn[c]cn1; 4.958
C-H: [CH]=Cc1cnc(Cl)cn1 + hydrogen atom, [H]; 4.847
C-H: C=Cc1cnc(Cl)[c]n1 + hydrogen atom, [H]; 4.687
C-H: C=Cc1[c]nc(Cl)cn1 + hydrogen atom, [H]; 4.668
C-H: C=[C]c1cnc(Cl)cn1 + hydrogen atom, [H]; 4.582
C-Cl: C=Cc1cn[c]cn1 + chlorine atom, [Cl]; 4.020